**Calculated conformers (gas phase, atoms numbered as in the SMILES, hydrogens last, from a machine-learned potential, ±0.1 kcal/mol)**

Cc1ccc([C@H]2N[C@H]2O)cc1

conformer: shape | relative energy (kcal/mol)
- 1: C4-C5-C6-N7 -180°; N7-C8-O9-H20 48° | 0.00
- 2: C4-C5-C6-N7 -147°; N7-C8-O9-H20 76° | 3.02
- 3: C4-C5-C6-N7 -138°; N7-C8-O9-H20 -87° | 4.30

Cc1ccc([C@H]2N[C@@H]2O)cc1

- 1: C4-C5-C6-N7 170°; N7-C8-O9-H20 90° | 0.00
- 2: C4-C5-C6-N7 -14°; N7-C8-O9-H20 89° | 0.00
- 3: C4-C5-C6-N7 28°; N7-C8-O9-H20 -6° | 0.51
- 4: C4-C5-C6-N7 58°; N7-C8-O9-H20 -148° | 3.25

Cc1ccc([C@H]2N[C@H]2S)cc1

- 1: C4-C5-C6-N7 2°; N7-C8-S9-H20 58° | 0.00
- 2: C4-C5-C6-N7 -148°; N7-C8-S9-H20 -89° | 0.65
- 3: C4-C5-C6-N7 23°; N7-C8-S9-H20 73° | 1.15

Cc1ccc([C@H]2N[C@@H]2S)cc1

- 1: C4-C5-C6-N7 168°; N7-C8-S9-H20 80° | 0.00
- 2: C4-C5-C6-N7 168°; N7-C8-S9-H20 -139° | 1.39
- 3: C4-C5-C6-N7 -124°; N7-C8-S9-H20 -157° | 3.67
- 4: C4-C5-C6-N7 59°; N7-C8-S9-H20 -29° | 3.81